Computed electron affinities of radicals (isolated molecules, 298.15 K, ±0.5 kcal/mol)

| radical | anion | electron affinity (kcal/mol) |
| --- | --- | --- |
| CC(C)C1CO[C](S(C)(=O)=O)C1 | CC(C)C1CO[C-](S(C)(=O)=O)C1 | 34.8 |
| [CH2]S(=O)(=O)C1CC(C(C)C)CO1 | [CH2-]S(=O)(=O)C1CC(C(C)C)CO1 | 52.9 |